Bond strengths (calculated, gas phase, 298.15 K, ±0.02 eV)

CC(=O)OCNC(=O)c1cccc(OC(C)=O)c1:

bond: radicals formed, bond dissociation enthalpy (eV)
- C-C: [CH3] (methyl radical) + CC(=O)Oc1cccc(C(=O)NCO[C]=O)c1, 4.125
- C-O: C[C]=O (acetyl radical) + CC(=O)Oc1cccc(C(=O)NC[O])c1, 4.370
- C-O: CC([O])=O + [CH2]NC(=O)c1cccc(OC(C)=O)c1, 3.701
- C-N: [CH2]OC(C)=O + CC(=O)Oc1cccc(C([NH])=O)c1, 4.254
- C-N: CC(=O)OC[NH] + CC(=O)Oc1cccc([C]=O)c1, 4.285
- C-C: CC(=O)OCN[C]=O + CC(=O)Oc1c[c]ccc1, 4.429
- C-O: CC(=O)OCNC(=O)c1c[c]ccc1 + CC([O])=O, 4.339
- C-O: CC(=O)OCNC(=O)c1cccc([O])c1 + C[C]=O (acetyl radical), 3.334
- C-C: CC(=O)OCNC(=O)c1cccc(O[C]=O)c1 + [CH3] (methyl radical), 4.069
- C-H: [CH2]C(=O)OCNC(=O)c1cccc(OC(C)=O)c1 + [H] (hydrogen atom), 4.272
- C-H: CC(=O)O[CH]NC(=O)c1cccc(OC(C)=O)c1 + [H] (hydrogen atom), 4.241
- N-H: CC(=O)OC[N]C(=O)c1cccc(OC(C)=O)c1 + [H] (hydrogen atom), 4.734
- C-H: CC(=O)OCNC(=O)c1[c]ccc(OC(C)=O)c1 + [H] (hydrogen atom), 4.849
- C-H: CC(=O)OCNC(=O)c1c[c]cc(OC(C)=O)c1 + [H] (hydrogen atom), 4.910
- C-H: CC(=O)OCNC(=O)c1cc[c]c(OC(C)=O)c1 + [H] (hydrogen atom), 4.937
- C-H: [CH2]C(=O)Oc1cccc(C(=O)NCOC(C)=O)c1 + [H] (hydrogen atom), 4.273
- C-H: CC(=O)OCNC(=O)c1[c]c(OC(C)=O)ccc1 + [H] (hydrogen atom), 4.822

CCNCCN:

- C-C: [CH3] (methyl radical) + [CH2]NCCN, 3.547
- C-N: [CH2]C (ethyl radical) + [NH]CCN, 3.562
- C-N: CC[NH] + [CH2]CN, 3.636
- C-C: [CH2]NCC + [CH2]N, 3.285
- C-N: [CH2]CNCC + [NH2] (amino radical), 3.760
- C-H: [CH2]CNCCN + [H] (hydrogen atom), 4.416
- C-H: C[CH]NCCN + [H] (hydrogen atom), 4.034
- N-H: CC[N]CCN + [H] (hydrogen atom), 4.067
- C-H: CCN[CH]CN + [H] (hydrogen atom), 3.930
- C-H: CCNC[CH]N + [H] (hydrogen atom), 4.047
- N-H: CCNCC[NH] + [H] (hydrogen atom), 4.367